Isomers (computed, isolated molecules, 298.15 K):

C15H19N5O3 (±1.4 kJ/mol):

isomer	relative enthalpy (kJ/mol)
NCN(Cn1nnc2c(C=O)cccc21)[C@H]1CC[C@@H](C(=O)O)C1	1.0
NCN(Cn1nnc2c(C=O)cccc21)[C@H]1CC[C@H](C(=O)O)C1	0.0

C7H9FO4 (±0.9 kJ/mol):

isomer	relative enthalpy (kJ/mol)
COC(=O)C(=O)/C=C\[C@H](O)CF	3.4
COC(=O)C(=O)/C=C/[C@H](O)CF	0.0

C8H11NOS (±0.9 kJ/mol):

isomer	relative enthalpy (kJ/mol)
OCC/C=N\Cc1cccs1	24.1
OCC/C=N/Cc1cccs1	0.0

C11H13NO2 (±3 kJ/mol):

isomer	relative enthalpy (kJ/mol)
O=[N+]([O-])[C@H](c1ccccc1)C1CCC1	388.1
CC(=O)N[C@H](c1ccccc1)[C@H]1CO1	140.9
C=C[C@H](NC(=O)c1ccccc1)OC	130.9
C=C[C@H](CO)NC(=O)c1ccccc1	100.6
O=C(N[C@H](O)C1CC1)c1ccccc1	98.7
CC[C@H](C=O)NC(=O)c1ccccc1	44.5
CC(=O)[C@H](C)NC(=O)c1ccccc1	13.6
CC(=O)C[C@H](C(N)=O)c1ccccc1	0.0

C6H9N3O2S2 (±2 kJ/mol):

isomer	relative enthalpy (kJ/mol)
CSCS(=O)(=O)c1nc2c([nH]1)CN2	227.1
O=S(=O)(c1cnsc1)[C@H]1CNCN1	52.8
CS[C@H](NC(C)=O)Sc1nnco1	0.0

C5H8O4S (±0.8 kJ/mol):

isomer	relative enthalpy (kJ/mol)
CS(=O)(=O)C/C=C/C(=O)O	3.0
CS(=O)(=O)C/C=C\C(=O)O	0.0